# Geometry and vibrations (computed, gas phase, Å, at the energy minimum)

## NC[C@@H]1C=C(N)C1, C5H10N2

Vibrational wavenumbers, cm⁻¹: 99, 154, 229, 281, 301, 330, 410, 460, 559, 624, 681, 774, 801, 849, 905, 954, 978, 1008, 1070, 1085, 1124, 1137, 1156, 1222, 1244, 1262, 1313, 1376, 1398, 1425, 1471, 1516, 1639, 1646, 1708, 2971, 3041, 3055, 3057, 3117, 3194, 3504, 3566, 3593, 3671
Zero-point energy: 94.3 kcal/mol
Entropy at 298.15 K (vibrations below 60 cm^-1 counted as 60): 350.7 J/(mol K)
Rotational constants (GHz): 5.433, 1.721, 1.652

17
NC[C@@H]1C=C(N)C1
H 0.191 1.789 1.358
C 0.396 0.859 0.846
H 2.778 0.623 -1.423
C -1.703 -0.583 0.344
H -1.507 0.997 -0.923
H -1.992 -1.632 0.252
N -1.815 0.034 -0.976
C -0.278 -0.503 0.864
H -0.223 -1.018 1.825
H -2.366 -0.129 1.092
H 2.570 1.996 -0.499
H 1.516 -1.726 0.272
C 0.849 -0.958 -0.121
C 1.361 0.452 0.001
N 2.518 0.992 -0.524
H -2.778 0.045 -1.280
H 0.484 -1.238 -1.108

## COC(=O)[C@@H]1C[C@@H]2CCS[C@@H](B(O)O)[C@@H]2N1P(C)C, C11H21BNO4PS

Vibrational wavenumbers, cm⁻¹: 32, 43, 55, 68, 85, 91, 101, 126, 153, 158, 171, 177, 208, 212, 238, 241, 246, 265, 273, 276, 319, 329, 341, 368, 383, 426, 497, 506, 513, 557, 578, 626, 647, 678, 686, 702, 717, 722, 755, 778, 821, 826, 860, 868, 881, 895, 908, 924, 943, 960, 962, 974, 990, 1043, 1049, 1066, 1076, 1097, 1123, 1125, 1149, 1178, 1186, 1198, 1202, 1224, 1242, 1256, 1268, 1294, 1306, 1311, 1318, 1332, 1338, 1352, 1369, 1377, 1379, 1384, 1408, 1457, 1464, 1467, 1474, 1476, 1480, 1480, 1484, 1496, 1507, 1508, 1796, 3019, 3020, 3028, 3028, 3032, 3045, 3046, 3062, 3065, 3069, 3074, 3106, 3109, 3110, 3116, 3125, 3147, 3157, 3180, 3742, 3858
Zero-point energy: 207.3 kcal/mol
Entropy at 298.15 K (vibrations below 60 cm^-1 counted as 60): 619.5 J/(mol K)
Rotational constants (GHz): 0.352, 0.282, 0.267

40
COC(=O)[C@@H]1C[C@@H]2CCS[C@@H](B(O)O)[C@@H]2N1P(C)C
P -2.038 -0.579 -1.477
H 2.264 3.241 2.230
S 0.713 1.538 2.728
H -1.266 1.277 0.516
H 0.502 3.586 0.590
C -0.323 0.782 0.279
H -2.937 -1.739 0.456
H 1.196 -0.319 1.334
H 0.374 -0.292 -2.608
H 1.515 -4.127 0.665
O 1.107 -2.446 -0.374
C -3.164 -0.808 -0.059
H -1.408 0.375 3.627
C 0.642 -0.410 -1.556
C 1.268 2.844 0.356
N -0.538 -0.300 -0.693
B -0.708 -0.841 2.272
H 1.577 -4.329 -1.111
O -0.780 -2.111 1.807
H -4.180 -0.862 -0.452
H 2.110 1.158 -1.987
C 0.272 0.212 1.582
C 0.629 1.728 -0.465
C 1.584 0.740 -1.132
H 2.899 -3.494 -0.276
C 1.829 -3.685 -0.274
H 2.741 1.716 1.493
H 2.334 0.382 -0.425
O -1.521 -0.526 3.318
H -0.257 -2.206 1.001
C 1.369 -1.739 -1.489
H 0.038 2.195 -1.258
H -3.119 0.012 0.660
O 2.146 -2.104 -2.332
C -2.600 1.098 -1.994
H -3.608 1.006 -2.401
H 2.025 3.346 -0.252
H -2.626 1.816 -1.172
H -1.957 1.479 -2.786
C 1.897 2.387 1.662